Isomers, calculated (isolated molecules, 298.15 K, from a machine-learned potential, ±1.1 kJ/mol):

C16H28N2:

isomer: relative enthalpy (kJ/mol)
C#C[C@H]1C[C@@H]2CCCN(CNC)[C@H]2C[C@H]1C(C)C: 0
C#C[C@H]1C[C@H]2CCCN(CNC)[C@@H]2C[C@H]1C(C)C: 24
C#C[C@H]1C[C@@H]2CCCN(CNC)[C@H]2C[C@@H]1C(C)C: 6
C#C[C@H]1C[C@H]2CCCN(CNC)[C@@H]2C[C@@H]1C(C)C: 0

C10H21NO:

CC(C)(C)[C@H]1CCC[C@@H](CO)N1: 0
CC(C)(C)[C@H]1CCC[C@H](CO)N1: 13

C9H11F3O3:

O=C[C@H]1C[C@H](C(=O)O)CC[C@H]1C(F)(F)F: 3
O=C[C@H]1C[C@@H](C(=O)O)CC[C@@H]1C(F)(F)F: 0
O=C[C@H]1C[C@H](C(=O)O)CC[C@@H]1C(F)(F)F: 1
O=C[C@H]1C[C@@H](C(=O)O)CC[C@H]1C(F)(F)F: 11

C10H20N2O2:

C[C@](O)(CC1(O)CC1)[C@@H]1CCN1CN: 0
C[C@](O)(CC1(O)CC1)[C@H]1CCN1CN: 1

C7H12F3NO2:

COCC/N=C(\CC(F)(F)F)OC: 0
COCC/N=C(/CC(F)(F)F)OC: 28

C12H19BrN3O4P:

CNC[P@](C)c1oc(Br)nc1C(=O)N[C@H]1C[C@@H]1[C@@H](O)OC: 0
CNC[P@](C)c1oc(Br)nc1C(=O)N[C@H]1C[C@H]1[C@@H](O)OC: 11
CNC[P@](C)c1oc(Br)nc1C(=O)N[C@H]1C[C@@H]1[C@H](O)OC: 14
CNC[P@](C)c1oc(Br)nc1C(=O)N[C@H]1C[C@H]1[C@H](O)OC: 4

C12H24ClN3O2S:

CN[C@H](NOC(C)C)S[C@H]1CN[C@@H]2[C@H]1[C@H](O)[C@@]2(C)Cl: 13
CN[C@H](NOC(C)C)S[C@H]1CN[C@H]2[C@@H]1[C@@H](O)[C@@]2(C)Cl: 0
CN[C@H](NOC(C)C)S[C@H]1CN[C@@H]2[C@@H]1[C@@H](O)[C@]2(C)Cl: 101
CN[C@H](NOC(C)C)S[C@H]1CN[C@@H]2[C@@H]1[C@H](O)[C@]2(C)Cl: 94

C15H20N2O:

O=C(Nc1ccccc1)N[C@H]1CCC[C@@H]2C[C@@H]2C1: 1
O=C(Nc1ccccc1)N[C@H]1CCC[C@H]2C[C@@H]2C1: 47
O=C(Nc1ccccc1)N[C@H]1CCC[C@@H]2C[C@H]2C1: 47
O=C(Nc1ccccc1)N[C@H]1CCC[C@H]2C[C@H]2C1: 0